Heats of reaction (calculated, gas phase, 298.15 K, ±3 kJ/mol)

{"reaction": "COC1CCCSCC1 + OO -> COC1CCCS(=O)CC1 + O", "reaction_enthalpy_kj_per_mol": -216.7, "delta_g_kj_per_mol": -210.7}
{"reaction": "COC1CCCSCC1 + ClCl -> COC1CCSC(Cl)CC1 + Cl", "reaction_enthalpy_kj_per_mol": -120.6, "delta_g_kj_per_mol": -118.4}